Isomers of C12H21F4N3O2P2Si, computed (gas phase, 298.15 K, machine-learned potential, ±0.015 eV)

| isomer | enthalpy above the lowest of these (eV) |
| --- | --- |
| CC[P@](c1c(OC(F)(F)F)nnn1P(C)C)[C@@H](F)C(=O)[Si](C)(C)C | 0.082 |
| CC[P@](c1c(OC(F)(F)F)nnn1P(C)C)[C@H](F)C(=O)[Si](C)(C)C | 0.000 |